## Computed bond dissociation enthalpy by substituent (gas phase, 298.15 K, ±0.5 kcal/mol)

substituent,molecule,product,bond dissociation enthalpy (kcal/mol)
acetoxy,CC(=O)Oc1cc2cccc(C(F)(F)F)c2[nH]1,CC(=O)Oc1cc2cc[c]c(C(F)(F)F)c2[nH]1 + [H],113.9
hydroxymethyl,OCc1cc2cccc(C(F)(F)F)c2[nH]1,OCc1cc2cc[c]c(C(F)(F)F)c2[nH]1 + [H],114.1
acetamido,CC(=O)Nc1cc2cccc(C(F)(F)F)c2[nH]1,CC(=O)Nc1cc2cc[c]c(C(F)(F)F)c2[nH]1 + [H],114.2
methoxy,COc1cc2cccc(C(F)(F)F)c2[nH]1,COc1cc2cc[c]c(C(F)(F)F)c2[nH]1 + [H],114.3
ethyl,CCc1cc2cccc(C(F)(F)F)c2[nH]1,CCc1cc2cc[c]c(C(F)(F)F)c2[nH]1 + [H],114.3
chloro,FC(F)(F)c1cccc2cc(Cl)[nH]c12,FC(F)(F)c1[c]ccc2cc(Cl)[nH]c12 + [H],114.3
trifluoromethyl,FC(F)(F)c1cc2cccc(C(F)(F)F)c2[nH]1,FC(F)(F)c1cc2cc[c]c(C(F)(F)F)c2[nH]1 + [H],114.3
hydroxy,Oc1cc2cccc(C(F)(F)F)c2[nH]1,Oc1cc2cc[c]c(C(F)(F)F)c2[nH]1 + [H],114.3
methylthio,CSc1cc2cccc(C(F)(F)F)c2[nH]1,CSc1cc2cc[c]c(C(F)(F)F)c2[nH]1 + [H],114.4
methoxycarbonyl,COC(=O)c1cc2cccc(C(F)(F)F)c2[nH]1,COC(=O)c1cc2cc[c]c(C(F)(F)F)c2[nH]1 + [H],114.4
dimethylamino,CN(C)c1cc2cccc(C(F)(F)F)c2[nH]1,CN(C)c1cc2cc[c]c(C(F)(F)F)c2[nH]1 + [H],114.4
carbamoyl,NC(=O)c1cc2cccc(C(F)(F)F)c2[nH]1,NC(=O)c1cc2cc[c]c(C(F)(F)F)c2[nH]1 + [H],114.4

substituent,molecule,product,bond dissociation enthalpy (kcal/mol)
H,O=[N+]([O-])CCCO,O=[N+]([O-])[CH]CCO + [H],96.9
amino,NC(CO)C[N+](=O)[O-],NC([CH][N+](=O)[O-])CO + [H],97.4
chloromethyl,O=[N+]([O-])CC(CO)CCl,O=[N+]([O-])[CH]C(CO)CCl + [H],97.7
4-pyridyl,O=[N+]([O-])CC(CO)c1ccncc1,O=[N+]([O-])[CH]C(CO)c1ccncc1 + [H],98.0
difluoromethyl,O=[N+]([O-])CC(CO)C(F)F,O=[N+]([O-])[CH]C(CO)C(F)F + [H],98.0
acetoxy,CC(=O)OC(CO)C[N+](=O)[O-],CC(=O)OC([CH][N+](=O)[O-])CO + [H],99.9

substituent,molecule,product,bond dissociation enthalpy (kcal/mol)
isopropyl,C=C(C)C(CC(C)C)OC(C)=O,C=C(C)C(CC(C)C)O[C]=O + [CH3],93.2
H,C=C(C)C(C)OC(C)=O,C=C(C)C(C)O[C]=O + [CH3],93.2
carboxy,C=C(C)C(CC(=O)O)OC(C)=O,C=C(C)C(CC(=O)O)O[C]=O + [CH3],94.0
methoxycarbonyl,C=C(C)C(CC(=O)OC)OC(C)=O,C=C(C)C(CC(=O)OC)O[C]=O + [CH3],94.3
nitro,C=C(C)C(C[N+](=O)[O-])OC(C)=O,C=C(C)C(C[N+](=O)[O-])O[C]=O + [CH3],94.9
dihydroxyboryl,C=C(C)C(CB(O)O)OC(C)=O,C=C(C)C(CB(O)O)O[C]=O + [CH3],96.1